Bond dissociation enthalpies (calculated, gas phase, 298.15 K, some bonds left out, machine-learned potential, ±2 kJ/mol):

C=CN1CCCCC1:

bond: radicals formed, bond dissociation enthalpy (kJ/mol)
C-H: C=CN1[CH]CCCC1 + [H], 381.3
C-N: [CH]=C + C1CC[N]CC1, 405.7
C-H: C=CN1CC[CH]CC1 + [H], 416.3
C-H: C=CN1C[CH]CCC1 + [H], 420.6
C-H: C=[C]N1CCCCC1 + [H], 447.3
C-H: [CH]=CN1CCCCC1 + [H], 469.7

ClC=CC1CCC1:

C-H: ClC=C[C]1CCC1 + [H], 352.2
C-Cl: [Cl] + [CH]=CC1CCC1, 399.8
C-H: ClC=CC1C[CH]C1 + [H], 420.9
C-H: ClC=CC1[CH]CC1 + [H], 421.7
C-C: [CH]=CCl + [CH]1CCC1, 433.3
C-H: ClC=[C]C1CCC1 + [H], 452.2
C-H: Cl[C]=CC1CCC1 + [H], 455.7

[N-]=[N+]=CS:

S-H: [N-]=[N+]=C[S] + [H], 282.0
C-S: [CH]=[N+]=[N-] + [SH], 300.3
C-H: [N-]=[N+]=[C]S + [H], 369.9

OCC=CCOO:

O-O: [O]CC=CCO + [OH], 187.4
C-O: [CH2]C=CCO + [O]O, 231.0
C-O: [OH] + [CH2]C=CCOO, 331.2
C-H: O[CH]C=CCOO + [H], 335.1
O-H: [O]OCC=CCO + [H], 359.8
C-C: [CH2]O + [CH]=CCOO, 411.3
O-H: [O]CC=CCOO + [H], 444.3
C-H: OC[C]=CCOO + [H], 449.6
C-H: OCC=[C]COO + [H], 450.0

CC1Oc2nnsc2O1:

C-C: [CH3] + [CH]1Oc2nnsc2O1, 376.0
C-H: C[C]1Oc2nnsc2O1 + [H], 393.1
C-H: [CH2]C1Oc2nnsc2O1 + [H], 436.6

CN=C(N)CC(C)(C)C:

C-N: [CH3] + CC(C)(C)CC(=[N])N, 325.4
C-C: [CH2]C(N)=NC + C[C](C)C, 329.7
C-C: CN=C(N)C[C](C)C + [CH3], 359.0
C-H: [CH2]N=C(N)CC(C)(C)C + [H], 368.3
C-C: CN=[C]N + [CH2]C(C)(C)C, 376.6
C-N: CN=[C]CC(C)(C)C + [NH2], 393.9
C-H: CN=C(N)[CH]C(C)(C)C + [H], 395.8
N-H: CN=C([NH])CC(C)(C)C + [H], 408.5
C-H: [CH2]C(C)(C)CC(N)=NC + [H], 422.2

CS(=O)CC(=N)C1CO1:

C-S: C[S]=O + [CH2]C(=N)C1CO1, 192.7
C-S: [CH3] + N=C(C[S]=O)C1CO1, 234.0
C-C: [CH2]S(C)=O + N=[C]C1CO1, 384.7
N-H: CS(=O)CC(=[N])C1CO1 + [H], 389.1
C-H: CS(=O)[CH]C(=N)C1CO1 + [H], 391.3
C-H: CS(=O)CC(=N)[C]1CO1 + [H], 401.9
C-C: CS(=O)C[C]=N + [CH]1CO1, 402.1
C-H: [CH2]S(=O)CC(=N)C1CO1 + [H], 426.0
C-H: CS(=O)CC(=N)C1[CH]O1 + [H], 438.1

c1cnc2sncc2n1:

C-H: [c]1cnc2sncc2n1 + [H], 452.5
C-H: [c]1cnc2cnsc2n1 + [H], 452.6
C-H: [c]1nsc2nccnc12 + [H], 461.9